**Conformers of C[Si](C)(C)[C@H]1CC[C@@H]([C@@H]2CO2)C1, calculated (gas phase, atoms numbered as in the SMILES, hydrogens last, ±0.4 kJ/mol)**

conformer: shape | energy above the lowest (kJ/mol)
1: C1-Si2-C5-C6 60°; C7-C8-C9-C10 -97° | 0.00
2: C1-Si2-C5-C6 -61°; C7-C8-C9-C10 153° | 1.26
3: C1-Si2-C5-C6 63°; C7-C8-C9-C10 -101° | 1.49
4: C1-Si2-C5-C6 -176°; C7-C8-C9-C10 25° | 1.54
5: C1-Si2-C5-C6 178°; C7-C8-C9-C10 -101° | 1.57